Relaxed molecules: calculated positions (Å); atoms in the order of the SMILES, hydrogens last

atom x y z
C1 0.003 1.306 -2.207
S2 0.508 -0.241 -1.533
O3 1.705 -0.648 -2.200
O4 -0.636 -1.112 -1.497
C5 0.960 0.119 0.175
C6 -0.007 -0.443 1.219
N7 -0.067 -1.848 1.216
C8 0.396 0.047 2.548
N9 0.722 0.438 3.586
N10 -1.426 0.231 0.998
O11 -2.391 -0.445 1.263
O12 -1.428 1.388 0.609
H13 0.850 1.985 -2.196
H14 -0.836 1.694 -1.638
H15 -0.288 1.082 -3.232
H16 1.066 1.194 0.284
H17 1.924 -0.362 0.323
H18 -0.658 -2.199 1.957
H19 -0.398 -2.184 0.320

Bonds of each atom but hydrogen, with their lengths:
C1: S2 1.761, H13 1.086, H14 1.085, H15 1.089
S2: C1 1.761, O3 1.429, O4 1.438, C5 1.803
O3: S2 1.429
O4: S2 1.438
C5: S2 1.803, C6 1.530, H16 1.086, H17 1.087
C6: C5 1.530, N7 1.406, C8 1.473, N10 1.586
N7: C6 1.406, H18 1.011, H19 1.013
C8: C6 1.473, N9 1.156
N9: C8 1.156
N10: C6 1.586, O11 1.208, O12 1.221
O11: N10 1.208
O12: N10 1.221

Double bonds: S2=O3, S2=O4, N10=O11
Triple bond: C8#N9

SMILES: CS(=O)(=O)C[C@@](N)(C#N)[N+](=O)[O-]

---

atom x y z
O1 -2.703 -2.281 -0.316
C2 -2.552 -1.198 -0.814
C3 -3.546 -0.550 -1.742
F4 -4.640 -1.343 -1.940
N5 -1.430 -0.332 -0.632
C6 -0.521 -0.793 0.143
C7 0.699 -0.055 0.442
C8 1.645 -0.625 1.295
C9 2.822 0.046 1.598
C10 3.027 1.291 1.030
F11 4.156 1.949 1.312
C12 2.107 1.888 0.178
C13 0.940 1.207 -0.115
H14 -3.056 -0.355 -2.696
H15 -3.856 0.404 -1.313
H16 -0.640 -1.774 0.609
H17 1.458 -1.601 1.722
H18 3.569 -0.373 2.255
H19 2.322 2.861 -0.238
H20 0.199 1.634 -0.775

Bonds of each atom but hydrogen, with their lengths:
O1: C2 1.202
C2: O1 1.202, C3 1.506, N5 1.429
C3: C2 1.506, F4 1.366, H14 1.090, H15 1.091
F4: C3 1.366
N5: C2 1.429, C6 1.280
C6: N5 1.280, C7 1.457, H16 1.093
C7: C6 1.457, C8 1.396, C13 1.400
C8: C7 1.396, C9 1.388, H17 1.082
C9: C8 1.388, C10 1.384, H18 1.079
C10: C9 1.384, F11 1.337, C12 1.389
F11: C10 1.337
C12: C10 1.389, C13 1.383, H19 1.080
C13: C7 1.400, C12 1.383, H20 1.080

Double bonds: O1=C2, N5=C6
Aromatic bonds: C7:C8, C7:C13, C8:C9, C9:C10, C10:C12, C12:C13

SMILES: O=C(CF)/N=C/c1ccc(F)cc1

---

atom x y z
N1 -0.607 -1.465 1.140
C2 0.351 -0.899 0.388
O3 1.544 -1.068 0.552
C4 -0.064 0.020 -0.761
Br5 -1.977 0.114 -1.110
C6 0.516 1.403 -0.560
Cl7 -0.101 2.178 0.916
H8 -1.574 -1.233 1.012
H9 -0.317 -2.009 1.931
H10 0.364 -0.402 -1.668
H11 0.274 2.051 -1.396
H12 1.592 1.308 -0.446

Bonds of each atom but hydrogen, with their lengths:
N1: C2 1.343, H8 1.003, H9 1.003
C2: N1 1.343, O3 1.216, C4 1.529
O3: C2 1.216
C4: C2 1.529, Br5 1.947, C6 1.513, H10 1.088
Br5: C4 1.947
C6: C4 1.513, Cl7 1.778, H11 1.085, H12 1.086
Cl7: C6 1.778

Double bond: C2=O3

SMILES: NC(=O)[C@@H](Br)CCl